**Electron affinities of radicals, calculated (gas phase, 298.15 K, ±0.02 eV)**

radical: anion | electron affinity (eV)
[CH2]C(=O)C1COC(C)C1: [CH2-]C(=O)C1COC(C)C1 | 2.093
CC(=O)[C]1COC(C)C1: CC(=O)[C-]1COC(C)C1 | 1.671
CC[CH]C(=O)N=CCO: CC[CH-]C(=O)N=CCO | 2.219
[O]C(=O)CC#CCCl: O=C([O-])CC#CCCl | 3.784
O=C(O)[CH]C#CCCl: O=C(O)[CH-]C#CCCl | 2.469
COC(=O)[C]1CO1: COC(=O)[C-]1CO1 | 1.446
N#C[C]1CCCCC1O: N#C[C-]1CCCCC1O | 1.687
N#CC1CCCCC1[O]: N#CC1CCCCC1[O-] | 2.621